Computed bond dissociation enthalpies of CN(C=CC1CCC1)Cc1ccco1 (gas phase, 298.15 K, ±2 kJ/mol)

bond,radicals formed,bond dissociation enthalpy (kJ/mol)
C-H,CN(C=CC1CCC1)Cc1[c]cco1 + [H],502.0
C-H,CN(C=CC1CCC1)Cc1c[c]co1 + [H],500.7
C-H,CN(C=CC1CCC1)Cc1cc[c]o1 + [H],500.4
C-H,CN(C=[C]C1CCC1)Cc1ccco1 + [H],459.7
C-H,CN([C]=CC1CCC1)Cc1ccco1 + [H],446.4
C-C,[CH]=CN(C)Cc1ccco1 + [CH]1CCC1,431.7
C-C,[CH2]N(C)C=CC1CCC1 + [c]1ccco1,428.5
C-H,CN(C=CC1[CH]CC1)Cc1ccco1 + [H],420.8
C-H,CN(C=CC1C[CH]C1)Cc1ccco1 + [H],419.7
C-N,C[N]Cc1ccco1 + [CH]=CC1CCC1,404.3
C-H,[CH2]N(C=CC1CCC1)Cc1ccco1 + [H],383.2
C-H,CN(C=C[C]1CCC1)Cc1ccco1 + [H],351.7
C-H,CN([CH]c1ccco1)C=CC1CCC1 + [H],337.3
C-N,[CH3] + C(=CC1CCC1)[N]Cc1ccco1,283.7
C-N,C[N]C=CC1CCC1 + [CH2]c1ccco1,217.5